**Enthalpies of isomers, computed (isolated molecules, 298.15 K, ±1 kJ/mol)**

C11H18O3:

| isomer | relative enthalpy (kJ/mol) |
| --- | --- |
| CC(=O)O[C@@H]1C[C@@H](C(C)C)CCC1=O | 9 |
| CC(=O)O[C@@H]1C[C@H](C(C)C)CCC1=O | 0 |

C10H15N3O2S:

| isomer | relative enthalpy (kJ/mol) |
| --- | --- |
| c1nsnc1OC[C@@]12COCC[C@H]1CCN2 | 8 |
| c1nsnc1OC[C@@]12COCC[C@@H]1CCN2 | 0 |